Reaction enthalpies from bond strengths, computed (gas phase, 298.15 K, bond dissociation enthalpies in kJ/mol, from a machine-learned potential, ±2 kJ/mol):

NC(=O)CC(=O)OC(=O)CCF + O → O=C(O)CC(=O)OC(=O)CCF + N; broken C-N in NC(=O)CC(=O)OC(=O)CCF 418.0, O-H in O 496.4; formed C-O in O=C(O)CC(=O)OC(=O)CCF 458.6, N-H in N 448.6; ΔH 914.4 - 907.2 = 7.2 kJ/mol